Calculated enthalpies of homolysis (gas phase, 298.15 K, ±2 kJ/mol)

**CC(=O)c1cnccc1S**

bond  radicals formed                             enthalpy of homolysis (kJ/mol)
S-H   CC(=O)c1cnccc1[S] + [H] (hydrogen atom)     344.1
C-C   [CH3] (methyl radical) + O=[C]c1cnccc1S     354.7
C-S   CC(=O)c1[c]ccnc1 + [SH] (sulfanyl radical)  366.7
C-H   [CH2]C(=O)c1cnccc1S + [H] (hydrogen atom)   404.6
C-C   C[C]=O (acetyl radical) + Sc1[c]cncc1       410.7
C-H   CC(=O)c1[c]nccc1S + [H] (hydrogen atom)     438.3
C-H   CC(=O)c1cn[c]cc1S + [H] (hydrogen atom)     452.5
C-H   CC(=O)c1cnc[c]c1S + [H] (hydrogen atom)     476.6

**C1CCOC1 (tetrahydrofuran)**

bond  radicals formed                   enthalpy of homolysis (kJ/mol)
C-H   [CH]1CCCO1 + [H] (hydrogen atom)  390.2
C-H   [CH]1CCOC1 + [H] (hydrogen atom)  409.2

**CCC(F)F**

bond  radicals formed                      enthalpy of homolysis (kJ/mol)
C-C   [CH3] (methyl radical) + [CH2]C(F)F  387.5
C-C   [CH2]C (ethyl radical) + F[CH]F      401.0
C-H   C[CH]C(F)F + [H] (hydrogen atom)     422.8
C-H   CC[C](F)F + [H] (hydrogen atom)      423.3
C-H   [CH2]CC(F)F + [H] (hydrogen atom)    426.4
C-F   CC[CH]F + [F] (fluorine atom)        509.7

**CS(=O)(=O)CNC(=O)NCCc1ccccc1**

bond  radicals formed                                           enthalpy of homolysis (kJ/mol)
C-S   C[S](=O)=O + [CH2]NC(=O)NCCc1ccccc1                       283.4
C-S   [CH3] (methyl radical) + O=C(NCCc1ccccc1)NC[S](=O)=O      296.8
C-C   [CH2]NC(=O)NCS(C)(=O)=O + [CH2]c1ccccc1 (benzyl radical)  310.6
C-H   CS(=O)(=O)CNC(=O)NC[CH]c1ccccc1 + [H] (hydrogen atom)     379.0
C-H   CS(=O)(=O)[CH]NC(=O)NCCc1ccccc1 + [H] (hydrogen atom)     394.6
C-H   CS(=O)(=O)CNC(=O)N[CH]Cc1ccccc1 + [H] (hydrogen atom)     396.3
C-N   CS(=O)(=O)CNC([NH])=O + [CH2]Cc1ccccc1                    399.0
C-N   [CH2]S(C)(=O)=O + [NH]C(=O)NCCc1ccccc1                    401.1
C-N   CS(=O)(=O)C[NH] + O=[C]NCCc1ccccc1                        408.1
C-N   CS(=O)(=O)CN[C]=O + [NH]CCc1ccccc1                        414.3
N-H   CS(=O)(=O)CNC(=O)[N]CCc1ccccc1 + [H] (hydrogen atom)      430.4
C-H   [CH2]S(=O)(=O)CNC(=O)NCCc1ccccc1 + [H] (hydrogen atom)    436.8
N-H   CS(=O)(=O)C[N]C(=O)NCCc1ccccc1 + [H] (hydrogen atom)      439.1
C-C   [CH2]CNC(=O)NCS(C)(=O)=O + [c]1ccccc1 (phenyl radical)    440.7
C-H   CS(=O)(=O)CNC(=O)NCCc1[c]cccc1 + [H] (hydrogen atom)      471.5
C-H   CS(=O)(=O)CNC(=O)NCCc1c[c]ccc1 + [H] (hydrogen atom)      472.2
C-H   CS(=O)(=O)CNC(=O)NCCc1cc[c]cc1 + [H] (hydrogen atom)      472.7

**Nc1csc(Cl)n1**

bond  radicals formed                        enthalpy of homolysis (kJ/mol)
N-H   [NH]c1csc(Cl)n1 + [H] (hydrogen atom)  370.7
C-Cl  Nc1cs[c]n1 + [Cl] (chlorine atom)      391.7
C-N   [NH2] (amino radical) + Clc1n[c]cs1    450.1
C-H   Nc1[c]sc(Cl)n1 + [H] (hydrogen atom)   498.6

**CC(C)(C)C1C=CCC=C1**

bond  radicals formed                                enthalpy of homolysis (kJ/mol)
C-C   C[C](C)C (tert-butyl radical) + [CH]1C=CCC=C1  255.7
C-H   CC(C)(C)C1C=C[CH]C=C1 + [H] (hydrogen atom)    316.3
C-H   CC(C)(C)[C]1C=CCC=C1 + [H] (hydrogen atom)     319.1
C-C   [CH3] (methyl radical) + C[C](C)C1C=CCC=C1     361.8
C-H   [CH2]C(C)(C)C1C=CCC=C1 + [H] (hydrogen atom)   426.2
C-H   CC(C)(C)C1[C]=CCC=C1 + [H] (hydrogen atom)     455.0
C-H   CC(C)(C)C1C=[C]CC=C1 + [H] (hydrogen atom)     458.3